**Conformers, computed (gas phase, atoms numbered as in the SMILES, hydrogens last, ±0.1 kcal/mol)**

**CC(=O)N[C@H](O)[C@@H](O)CCC#N**

conformer: shape | ΔE (kcal/mol)
1: C1-C2-N4-C5 -170°; C2-N4-C5-O6 75°; N4-C5-O6-H18 -98°; N4-C5-C7-O8 89°; C5-C7-O8-H20 -68°; hydrogen bond O6-H···O8 2.02 Å; hydrogen bond O8-H···O3 1.77 Å | 0.00
2: C1-C2-N4-C5 175°; C2-N4-C5-O6 -61°; N4-C5-O6-H18 67°; N4-C5-C7-O8 174°; C5-C7-O8-H20 -43°; hydrogen bond O6-H···O3 2.21 Å; hydrogen bond O8-H···O6 2.13 Å | 2.18
3: C1-C2-N4-C5 -178°; C2-N4-C5-O6 48°; N4-C5-O6-H18 -51°; N4-C5-C7-O8 179°; C5-C7-O8-H20 -44°; hydrogen bond O6-H···O3 1.97 Å; hydrogen bond O8-H···O6 2.21 Å | 2.44
4: C1-C2-N4-C5 178°; C2-N4-C5-O6 -155°; N4-C5-O6-H18 69°; N4-C5-C7-O8 -50°; C5-C7-O8-H20 -23°; hydrogen bond N4-H···N12 2.27 Å; hydrogen bond O8-H···O3 1.94 Å | 3.23
5: C1-C2-N4-C5 175°; C2-N4-C5-O6 -164°; N4-C5-O6-H18 63°; N4-C5-C7-O8 -81°; C5-C7-O8-H20 31°; hydrogen bond N4-H···N12 2.29 Å; hydrogen bond O8-H···O3 1.87 Å | 3.45

**CC(=O)N[C@H](O)[C@H](O)CF**

1: C1-C2-N4-C5 -172°; C2-N4-C5-O6 -59°; N4-C5-O6-H16 58°; N4-C5-C7-O8 -53°; C5-C7-O8-H18 -173°; hydrogen bond O6-H···O3 2.01 Å | 0.00
2: C1-C2-N4-C5 -173°; C2-N4-C5-O6 -59°; N4-C5-O6-H16 58°; N4-C5-C7-O8 -53°; C5-C7-O8-H18 -173°; hydrogen bond O6-H···O3 2.02 Å | 0.22
3: C1-C2-N4-C5 174°; C2-N4-C5-O6 -61°; N4-C5-O6-H16 63°; N4-C5-C7-O8 54°; C5-C7-O8-H18 57°; hydrogen bond O6-H···O3 2.20 Å | 0.34
4: C1-C2-N4-C5 172°; C2-N4-C5-O6 52°; N4-C5-O6-H16 -50°; N4-C5-C7-O8 -59°; C5-C7-O8-H18 -170°; hydrogen bond O6-H···O3 1.94 Å | 1.68
5: C1-C2-N4-C5 170°; C2-N4-C5-O6 -154°; N4-C5-O6-H16 -151°; N4-C5-C7-O8 -64°; C5-C7-O8-H18 7°; hydrogen bond O8-H···O3 1.80 Å | 2.23

**CC(=O)N[C@H](O)[C@@H](O)CF**

1: C1-C2-N4-C5 -169°; C2-N4-C5-O6 75°; N4-C5-O6-H16 -98°; N4-C5-C7-O8 89°; C5-C7-O8-H18 -68°; hydrogen bond O6-H···O8 2.03 Å; hydrogen bond O8-H···O3 1.77 Å | 0.00
2: C1-C2-N4-C5 174°; C2-N4-C5-O6 -58°; N4-C5-O6-H16 62°; N4-C5-C7-O8 62°; C5-C7-O8-H18 47°; hydrogen bond O6-H···O3 2.14 Å; hydrogen bond O8-H···O6 2.24 Å | 0.47
3: C1-C2-N4-C5 -171°; C2-N4-C5-O6 -60°; N4-C5-O6-H16 59°; N4-C5-C7-O8 -49°; C5-C7-O8-H18 174°; hydrogen bond O6-H···O3 2.01 Å | 1.32
4: C1-C2-N4-C5 -169°; C2-N4-C5-O6 77°; N4-C5-O6-H16 -100°; N4-C5-C7-O8 91°; C5-C7-O8-H18 -72°; hydrogen bond O6-H···O8 1.99 Å; hydrogen bond O8-H···O3 1.81 Å | 2.33
5: C1-C2-N4-C5 -177°; C2-N4-C5-O6 47°; N4-C5-O6-H16 -52°; N4-C5-C7-O8 -178°; C5-C7-O8-H18 -43°; hydrogen bond O6-H···O3 1.97 Å; hydrogen bond O8-H···O6 2.25 Å | 2.55

**CC(=O)N[C@H](O)[C@@H](O)Cc1ccc(Cl)cc1**

1: C1-C2-N4-C5 176°; C2-N4-C5-O6 -59°; N4-C5-O6-H22 60°; N4-C5-C7-O8 55°; C5-C7-O8-H24 57°; hydrogen bond O6-H···O3 2.13 Å | 0.00
2: C1-C2-N4-C5 175°; C2-N4-C5-O6 -58°; N4-C5-O6-H22 60°; N4-C5-C7-O8 57°; C5-C7-O8-H24 55°; hydrogen bond O6-H···O3 2.13 Å | 0.01
3: C1-C2-N4-C5 173°; C2-N4-C5-O6 -58°; N4-C5-O6-H22 60°; N4-C5-C7-O8 57°; C5-C7-O8-H24 55°; hydrogen bond O6-H···O3 2.13 Å | 0.05
4: C1-C2-N4-C5 175°; C2-N4-C5-O6 -59°; N4-C5-O6-H22 60°; N4-C5-C7-O8 59°; C5-C7-O8-H24 53°; hydrogen bond O6-H···O3 2.13 Å | 1.26
5: C1-C2-N4-C5 -173°; C2-N4-C5-O6 -58°; N4-C5-O6-H22 58°; N4-C5-C7-O8 -53°; C5-C7-O8-H24 179°; hydrogen bond O6-H···O3 2.00 Å | 1.93

**CC(=O)N[C@H](O)[C@H](O)Cc1ccc(F)cc1**

1: C1-C2-N4-C5 175°; C2-N4-C5-O6 -61°; N4-C5-O6-H22 63°; N4-C5-C7-O8 58°; C5-C7-O8-H24 54°; hydrogen bond O6-H···O3 2.21 Å | 0.00
2: C1-C2-N4-C5 -179°; C2-N4-C5-O6 -60°; N4-C5-O6-H22 58°; N4-C5-C7-O8 53°; C5-C7-O8-H24 52°; hydrogen bond O6-H···O3 2.10 Å | 0.30
3: C1-C2-N4-C5 -172°; C2-N4-C5-O6 -59°; N4-C5-O6-H22 57°; N4-C5-C7-O8 -50°; C5-C7-O8-H24 -175°; hydrogen bond O6-H···O3 2.01 Å | 0.76
4: C1-C2-N4-C5 171°; C2-N4-C5-O6 -132°; N4-C5-O6-H22 -90°; N4-C5-C7-O8 69°; C5-C7-O8-H24 178°; hydrogen bond O6-H···O8 2.11 Å | 3.50
5: C1-C2-N4-C5 -175°; C2-N4-C5-O6 -58°; N4-C5-O6-H22 57°; N4-C5-C7-O8 -47°; C5-C7-O8-H24 -80°; hydrogen bond O6-H···O3 2.01 Å | 3.79

**CC(=O)N[C@H](O)[C@@H](O)Cc1ccc(F)cc1**

1: C1-C2-N4-C5 175°; C2-N4-C5-O6 -59°; N4-C5-O6-H22 60°; N4-C5-C7-O8 56°; C5-C7-O8-H24 56°; hydrogen bond O6-H···O3 2.13 Å | 0.00
2: C1-C2-N4-C5 176°; C2-N4-C5-O6 -58°; N4-C5-O6-H22 60°; N4-C5-C7-O8 58°; C5-C7-O8-H24 53°; hydrogen bond O6-H···O3 2.13 Å | 1.30
3: C1-C2-N4-C5 -168°; C2-N4-C5-O6 73°; N4-C5-O6-H22 -100°; N4-C5-C7-O8 90°; C5-C7-O8-H24 -68°; hydrogen bond O6-H···O8 1.99 Å; hydrogen bond O8-H···O3 1.79 Å | 1.70
4: C1-C2-N4-C5 -171°; C2-N4-C5-O6 -59°; N4-C5-O6-H22 58°; N4-C5-C7-O8 -54°; C5-C7-O8-H24 179°; hydrogen bond O6-H···O3 2.00 Å | 1.90
5: C1-C2-N4-C5 174°; C2-N4-C5-O6 51°; N4-C5-O6-H22 -49°; N4-C5-C7-O8 175°; C5-C7-O8-H24 -42°; hydrogen bond O6-H···O3 1.92 Å; hydrogen bond O8-H···O6 2.16 Å | 2.16